# Computed reaction energies (gas phase, 298.15 K, ±3 kJ/mol)

reaction                                                                                    type                                        reaction enthalpy (kJ/mol)  Gibbs energy of reaction (kJ/mol)
CC(=O)Oc1coc(C=O)n1 + NO (hydroxylamine) ⇌ CC(=O)Oc1coc(C=NO)n1 + O (water)                 oxime formation                             -61.9                       -53.2
CC(=O)Oc1coc(C=O)n1 + [H][H] (hydrogen) ⇌ CC(=O)Oc1coc(CO)n1                                hydrogenation of the C=O bond               -82.8                       -48.8
CC(=O)Oc1coc(C=O)n1 + O (water) ⇌ CC(=O)O (acetic acid) + O=Cc1nc(O)co1                     hydrolysis of the C(=O)-O bond              -9.7                        -15.4
CC(=O)Oc1coc(C=O)n1 + CO (methanol) ⇌ COC(O)c1nc(OC(C)=O)co1                                addition of methanol to the carbonyl group  -49.6                       3.5
CSCOC(=O)C(O)S + C (methane) ⇌ CSCOC(C)=O + OCS                                             exchange of groups with methane             10.4                        -1.6
CSCOC(=O)C(O)S + ClCl (chlorine) ⇌ CSCOC(=O)C(O)(S)Cl + Cl (hydrogen chloride)              chlorination of a saturated carbon          -114.2                      -110.3
CSCOC(=O)C(O)S + O (water) ⇌ CSCO + O=C(O)C(O)S                                             hydrolysis of the C(=O)-O bond              9.7                         3.1
CSCOC(=O)C(O)S + C (methane) ⇌ CC(O)S + CSCOC=O                                             exchange of groups with methane             26.3                        16.8
Cc1nccc(Cc2ccccc2)n1 + ClCl (chlorine) ⇌ Cc1nccc(Cc2ccccc2Cl)n1 + Cl (hydrogen chloride)    chlorination of the aromatic ring           -126.2                      -122.3
Cc1nccc(Cc2ccccc2)n1 + ClCl (chlorine) ⇌ Cc1nccc(C(Cl)c2ccccc2)n1 + Cl (hydrogen chloride)  chlorination of a saturated carbon          -114.0                      -110.6
Cc1nccc(Cc2ccccc2)n1 + ClCl (chlorine) ⇌ ClCc1nccc(Cc2ccccc2)n1 + Cl (hydrogen chloride)    chlorination of a saturated carbon          -107.3                      -102.3